**Enthalpies of homolysis of NC(=O)COCBr, calculated (isolated molecules, 298.15 K, ±1.8 kJ/mol)**

| bond | radicals formed | enthalpy of homolysis (kJ/mol) |
| --- | --- | --- |
| C-Br | [CH2]OCC(N)=O + [Br] | 288 |
| C-O | [CH2]C(N)=O + [O]CBr | 345 |
| C-C | N[C]=O + [CH2]OCBr | 358 |
| C-O | NC(=O)C[O] + [CH2]Br | 359 |
| C-H | NC(=O)[CH]OCBr + [H] | 383 |
| C-H | NC(=O)CO[CH]Br + [H] | 408 |
| C-N | [NH2] + O=[C]COCBr | 421 |
| N-H | [NH]C(=O)COCBr + [H] | 479 |